Geometry and vibrations of C[S@](=O)[C@@H]1C=C([N+](=O)[O-])C1, C5H7NO3S (calculated, gas phase, Å, at the energy minimum):

Vibrational wavenumbers, cm⁻¹: 60, 62, 83, 167, 206, 213, 230, 302, 334, 370, 441, 518, 558, 617, 697, 741, 819, 877, 900, 944, 952, 957, 979, 1003, 1114, 1123, 1178, 1179, 1210, 1235, 1306, 1333, 1401, 1454, 1470, 1474, 1586, 1669, 3044, 3084, 3088, 3150, 3153, 3160, 3251
Zero-point energy: 76.8 kcal/mol
Entropy at 298.15 K (vibrations below 60 cm^-1 counted as 60): 420.5 J/(mol K)
Rotational constants (GHz): 2.971, 0.601, 0.582

17
C[S@](=O)[C@@H]1C=C([N+](=O)[O-])C1 C5H7NO3S
C -0.16 -1.06 -1.26
O 2.07 0.77 0.57
H 0.88 2.49 2.54
N -0.08 -1.55 -2.61
C 0.10 -1.65 -0.09
C -0.30 -0.40 0.66
H -0.22 2.32 1.16
C 0.17 1.84 2.05
H 0.09 1.09 -0.97
H -1.62 0.55 -0.90
O -0.40 -0.76 -3.49
O 0.30 -2.70 -2.78
C -0.59 0.27 -0.73
H -0.63 1.57 2.74
H -1.15 -0.50 1.34
H 0.46 -2.62 0.21
S 1.07 0.36 1.58